## Tautomers, computed (gas phase, 298.15 K, ±2 kJ/mol)

| tautomer A | tautomer B | ΔH (A to B) (kJ/mol) | ΔG (A to B) (kJ/mol) | B at equilibrium (%) |
| --- | --- | --- | --- | --- |
| C=C(O)c1cnc(C(=O)O)nc1 | CC(=O)c1cnc(C(=O)O)nc1 | -43 | -44 | >99 |